**Electron affinities of radicals (calculated, isolated molecules, 298.15 K, machine-learned potential, ±0.5 kcal/mol)**

radical,anion,electron affinity (kcal/mol)
CCC[C](C)C(C)=O,CCC[C-](C)C(C)=O,33.4
[CH2]C(=O)C(C)CCC,[CH2-]C(=O)C(C)CCC,44.6